**Reaction enthalpies from bond strengths (calculated, gas phase, 298.15 K, bond dissociation enthalpies in kcal/mol, ±0.5 kcal/mol)**

CS(=O)(=O)C1CC1O + hydrogen peroxide (OO) → water (O) + CS(=O)(=O)C1CC1(O)O
Broken: H-C in CS(=O)(=O)C1CC1O 105.0, O-O in hydrogen peroxide (OO) 50.1
Formed: H-O in water (O) 118.6, C-O in CS(=O)(=O)C1CC1(O)O 105.8
ΔH = 155.1 - 224.4 = -69.3 kcal/mol

methylsulfinylcyclopropane (CS(=O)C1CC1) + chloromethane (CCl) → methane (C) + CS(=O)C1(Cl)CC1
Broken: H-C in methylsulfinylcyclopropane (CS(=O)C1CC1) 106.6, C-Cl in chloromethane (CCl) 83.6
Formed: H-C in methane (C) 104.7, C-Cl in CS(=O)C1(Cl)CC1 89.5
ΔH = 190.2 - 194.2 = -4.0 kcal/mol